Bonds broken and formed (calculated, isolated molecules, 298.15 K, bond dissociation enthalpies in kcal/mol, machine-learned potential, ±0.5 kcal/mol):

c1noc2c1SCNC2 + ClCl → ClC1NCc2oncc2S1 + Cl
Broken: C-H in c1noc2c1SCNC2 92.6, Cl-Cl in ClCl 57.8
Formed: C-Cl in ClC1NCc2oncc2S1 75.5, H-Cl in Cl 103.0
ΔH = 150.4 - 178.5 = -28.1 kcal/mol

NCC(=O)NCC(F)F + O → NCC(=O)NO + CC(F)F
Broken: N-C in NCC(=O)NCC(F)F 99.6, O-H in O 118.6
Formed: N-O in NCC(=O)NO 71.6, C-H in CC(F)F 104.9
ΔH = 218.2 - 176.5 = 41.7 kcal/mol